Computed isomers of C9H12O5S2 (gas phase, 298.15 K, machine-learned potential, ±0.7 kcal/mol):

isomer: ΔH relative to the lowest isomer listed (kcal/mol)
CS(=O)(=O)COc1cccc(S(C)(=O)=O)c1: 0.9
COc1cc(S(C)(=O)=O)cc(S(C)(=O)=O)c1: 0.0